# Torsional profiles (calculated, gas phase, the rest relaxed at each angle, atoms numbered as in the SMILES, hydrogens last, from a machine-learned potential, ±0.4 kJ/mol)

## C=CCC#C[S@@](C)=O

C1-C2-C3-C4 angle (degrees): energy (kJ/mol)
-150: 5.1
-120: 1.9
-90: 6.2
-60: 10.7
-30: 4.7
0: 0.0
30: 4.2
60: 10.5
90: 6.4
120: 2.3
150: 5.5
180: 9.8

## CC(C)[C@@H](C)N

C1-C2-C4-C5 angle (degrees): energy (kJ/mol)
-150: 19.3
-120: 29.7
-90: 9.5
-60: 1.5
-30: 9.9
0: 18.0
30: 4.5
60: 0.8
90: 10.6
120: 16.9
150: 3.1
180: 2.1

## O=C1NC[C@@H]1[N+](=O)[O-]

C4-C5-N6-O7 angle (degrees): energy (kJ/mol)
-150: 7.8
-120: 9.9
-90: 7.4
-60: 2.3
-30: 0.0
0: 2.8
30: 7.6
60: 9.9
90: 7.0
120: 2.1
150: 0.0
180: 2.5

## C#C/C=N/Cc1ccc(C)cc1

C3-N4-C5-C6 angle (degrees): energy (kJ/mol)
-150: 4.4
-120: 1.3
-90: 4.7
-60: 8.9
-30: 3.8
0: 0.0
30: 3.8
60: 8.9
90: 4.7
120: 1.3
150: 4.4
180: 9.2